Computed enthalpies of homolysis of Nc1nc(Br)no1 (isolated molecules, 298.15 K, ±1.8 kJ/mol):

{"bond": "C-N", "radicals_formed": "[NH2] (amino radical) + Brc1n[c]on1", "enthalpy_of_homolysis_kj_per_mol": 498}
{"bond": "N-H", "radicals_formed": "[NH]c1nc(Br)no1 + [H] (hydrogen atom)", "enthalpy_of_homolysis_kj_per_mol": 413}
{"bond": "C-Br", "radicals_formed": "Nc1n[c]no1 + [Br] (bromine atom)", "enthalpy_of_homolysis_kj_per_mol": 350}